Relaxed molecules: calculated positions (Å); atoms in the order of the SMILES, hydrogens last

## NCO/C=C/C(=O)O

atom,x (Å),y (Å),z (Å)
N1,-1.577,-1.802,-0.350
C2,-1.963,-0.436,-0.354
O3,-1.523,0.333,0.790
C4,-0.235,0.676,0.828
C5,0.718,0.442,-0.090
C6,2.065,0.946,0.184
O7,2.426,1.540,1.171
O8,2.911,0.660,-0.833
H9,-1.945,-2.290,0.453
H10,-0.576,-1.923,-0.373
H11,-3.045,-0.361,-0.310
H12,-1.599,0.056,-1.254
H13,0.019,1.211,1.733
H14,0.557,-0.075,-1.022
H15,3.766,1.024,-0.572

Double bonds: C4=C5, C6=O7

Angles: N1–C2–O3 115°, C2–O3–C4 117°, O3–C4–C5 128°, C4–C5–C6 118°, C5–C6–O7 127°, C5–C6–O8 111°, O7–C6–O8 122°

## Cc1ccc(C(F)F)s1

atom,x (Å),y (Å),z (Å)
C1,-2.362,1.330,-0.389
C2,-1.041,0.692,-0.108
C3,-0.037,1.153,0.697
C4,1.087,0.284,0.734
C5,0.914,-0.824,-0.044
C6,1.888,-1.925,-0.225
F7,1.362,-3.120,0.157
F8,2.237,-2.069,-1.532
S9,-0.616,-0.814,-0.826
H10,-2.434,2.270,0.153
H11,-2.488,1.536,-1.450
H12,-3.186,0.691,-0.072
H13,-0.103,2.082,1.242
H14,1.982,0.466,1.310
H15,2.796,-1.752,0.352

Aromatic bonds: C2:C3, C2:S9, C3:C4, C4:C5, C5:S9

Angles: C1–C2–C3 128°, C1–C2–S9 121°, C3–C2–S9 111°, C2–C3–C4 113°, C3–C4–C5 112°, C4–C5–C6 126°, C4–C5–S9 112°, C6–C5–S9 122°, C5–C6–F7 111°, C5–C6–F8 111°, F7–C6–F8 106°, C2–S9–C5 92°